**Conformers (calculated, gas phase, atoms numbered as in the SMILES, hydrogens last, from a machine-learned potential, ±0.4 kJ/mol)**

**C=CC/C=C/C=C\C=C\OC(C)=O**

conformer,shape,ΔE (kJ/mol)
1,C1-C2-C3-C4 116°; C2-C3-C4-C5 117°; C4-C5-C6-C7 180°; C6-C7-C8-C9 180°; C8-C9-O10-C11 180°,0.00
2,C1-C2-C3-C4 -117°; C2-C3-C4-C5 11°; C4-C5-C6-C7 179°; C6-C7-C8-C9 -180°; C8-C9-O10-C11 -180°,0.47
3,C1-C2-C3-C4 -121°; C2-C3-C4-C5 119°; C4-C5-C6-C7 179°; C6-C7-C8-C9 -180°; C8-C9-O10-C11 -180°,2.13
4,C1-C2-C3-C4 -116°; C2-C3-C4-C5 -116°; C4-C5-C6-C7 -42°; C6-C7-C8-C9 176°; C8-C9-O10-C11 180°,12.34
5,C1-C2-C3-C4 -116°; C2-C3-C4-C5 -117°; C4-C5-C6-C7 180°; C6-C7-C8-C9 -180°; C8-C9-O10-C11 -2°,12.82

**C=CC/C=C/C=C/C=C\Oc1ccccc1**

conformer,shape,ΔE (kJ/mol)
1,C1-C2-C3-C4 -116°; C2-C3-C4-C5 -115°; C4-C5-C6-C7 -179°; C6-C7-C8-C9 -178°; C8-C9-O10-C11 -152°,0.00
2,C1-C2-C3-C4 10°; C2-C3-C4-C5 -115°; C4-C5-C6-C7 -179°; C6-C7-C8-C9 179°; C8-C9-O10-C11 151°,0.64
3,C1-C2-C3-C4 -9°; C2-C3-C4-C5 115°; C4-C5-C6-C7 179°; C6-C7-C8-C9 177°; C8-C9-O10-C11 155°,0.70
4,C1-C2-C3-C4 -117°; C2-C3-C4-C5 13°; C4-C5-C6-C7 -179°; C6-C7-C8-C9 -178°; C8-C9-O10-C11 -152°,1.10
5,C1-C2-C3-C4 116°; C2-C3-C4-C5 -12°; C4-C5-C6-C7 180°; C6-C7-C8-C9 -179°; C8-C9-O10-C11 -151°,1.12

**C=CC/C=C/C=C\C=C\Oc1ccccc1**

conformer,shape,ΔE (kJ/mol)
1,C1-C2-C3-C4 118°; C2-C3-C4-C5 116°; C4-C5-C6-C7 179°; C6-C7-C8-C9 -179°; C8-C9-O10-C11 155°,0.00
2,C1-C2-C3-C4 117°; C2-C3-C4-C5 -12°; C4-C5-C6-C7 -179°; C6-C7-C8-C9 179°; C8-C9-O10-C11 -153°,0.61
3,C1-C2-C3-C4 10°; C2-C3-C4-C5 -114°; C4-C5-C6-C7 -178°; C6-C7-C8-C9 179°; C8-C9-O10-C11 -153°,0.71
4,C1-C2-C3-C4 117°; C2-C3-C4-C5 119°; C4-C5-C6-C7 -178°; C6-C7-C8-C9 179°; C8-C9-O10-C11 1°,1.63
5,C1-C2-C3-C4 -118°; C2-C3-C4-C5 -114°; C4-C5-C6-C7 -179°; C6-C7-C8-C9 178°; C8-C9-O10-C11 2°,1.75

**C=CC/C=C/C=C/C=C\[N+](=O)[O-]**

conformer,shape,ΔE (kJ/mol)
1,C1-C2-C3-C4 -117°; C2-C3-C4-C5 -118°; C4-C5-C6-C7 180°; C6-C7-C8-C9 -179°; C8-C9-N10-O11 -3°,0.00
2,C1-C2-C3-C4 -116°; C2-C3-C4-C5 10°; C4-C5-C6-C7 -179°; C6-C7-C8-C9 180°; C8-C9-N10-O11 0°,0.51
3,C1-C2-C3-C4 10°; C2-C3-C4-C5 -118°; C4-C5-C6-C7 -179°; C6-C7-C8-C9 -179°; C8-C9-N10-O11 -3°,0.74
4,C1-C2-C3-C4 -119°; C2-C3-C4-C5 120°; C4-C5-C6-C7 179°; C6-C7-C8-C9 178°; C8-C9-N10-O11 -176°,1.97
5,C1-C2-C3-C4 116°; C2-C3-C4-C5 116°; C4-C5-C6-C7 -24°; C6-C7-C8-C9 -178°; C8-C9-N10-O11 179°,13.07

**C=CC/C=C/C=C\C=C/c1ccc([N+](=O)[O-])cc1**

conformer,shape,ΔE (kJ/mol)
1,C1-C2-C3-C4 -117°; C2-C3-C4-C5 -119°; C4-C5-C6-C7 178°; C6-C7-C8-C9 174°; C8-C9-C10-C11 -39°,0.00
2,C1-C2-C3-C4 -117°; C2-C3-C4-C5 12°; C4-C5-C6-C7 -178°; C6-C7-C8-C9 -173°; C8-C9-C10-C11 38°,0.05
3,C1-C2-C3-C4 10°; C2-C3-C4-C5 -114°; C4-C5-C6-C7 -178°; C6-C7-C8-C9 -174°; C8-C9-C10-C11 39°,0.59
4,C1-C2-C3-C4 121°; C2-C3-C4-C5 -120°; C4-C5-C6-C7 -179°; C6-C7-C8-C9 -174°; C8-C9-C10-C11 41°,2.03
5,C1-C2-C3-C4 7°; C2-C3-C4-C5 -118°; C4-C5-C6-C7 -170°; C6-C7-C8-C9 47°; C8-C9-C10-C11 -139°,2.89

**C=CC/C=C/C=C/C=C/c1ccccc1**

conformer,shape,ΔE (kJ/mol)
1,C1-C2-C3-C4 10°; C2-C3-C4-C5 -116°; C4-C5-C6-C7 -180°; C6-C7-C8-C9 179°; C8-C9-C10-C11 -5°,0.00
2,C1-C2-C3-C4 9°; C2-C3-C4-C5 -114°; C4-C5-C6-C7 -178°; C6-C7-C8-C9 -179°; C8-C9-C10-C11 -175°,0.06
3,C1-C2-C3-C4 118°; C2-C3-C4-C5 -12°; C4-C5-C6-C7 -180°; C6-C7-C8-C9 -180°; C8-C9-C10-C11 -176°,0.33
4,C1-C2-C3-C4 -119°; C2-C3-C4-C5 117°; C4-C5-C6-C7 180°; C6-C7-C8-C9 179°; C8-C9-C10-C11 -2°,1.56
5,C1-C2-C3-C4 121°; C2-C3-C4-C5 -120°; C4-C5-C6-C7 180°; C6-C7-C8-C9 179°; C8-C9-C10-C11 172°,1.62